Distorted molecules: calculated positions (Å) and forces (kcal/mol/Å, ±0.2); atoms in the order of the SMILES, hydrogens last

CC(=O)N[C@H]1C=CCOO1:

Energy above the relaxed shape: 8.6 kcal/mol

C1: at (2.800, 1.644, 0.433); force (-26.1, 49.9, 129.7)
C2: at (1.361, 1.477, 0.853); force (2.0, 2.2, 3.8)
O3: at (0.897, 2.040, 1.824); force (-1.1, -0.5, -0.6)
N4: at (0.611, 0.655, 0.052); force (-0.3, 0.3, 0.2)
C5: at (-0.699, 0.230, 0.443); force (-0.1, 0.6, -0.2)
C6: at (-1.619, 0.123, -0.737); force (-0.3, 0.1, -0.6)
C7: at (-2.055, -1.066, -1.144); force (0.5, -0.6, 0.2)
C8: at (-1.541, -2.306, -0.483); force (-0.5, 0.9, 0.1)
O9: at (-0.345, -2.031, 0.223); force (0.0, -0.1, 0.1)
O10: at (-0.688, -0.985, 1.177); force (0.2, -0.3, -0.1)
H11: at (3.427, 1.115, 1.148); force (-0.7, 1.0, 2.1)
H12: at (2.973, 1.305, -0.445); force (26.4, -53.0, -136.7)
H13: at (3.056, 2.698, 0.476); force (-0.5, 0.7, 2.4)
H14: at (1.071, 0.120, -0.663); force (0.2, -0.5, -0.6)
H15: at (-1.063, 0.953, 1.173); force (0.1, -0.2, -0.1)
H16: at (-1.919, 1.044, -1.217); force (0.2, -0.2, 0.3)
H17: at (-2.761, -1.165, -1.957); force (-0.3, 0.1, 0.0)
H18: at (-1.245, -3.052, -1.222); force (0.3, -0.3, -0.3)
H19: at (-2.283, -2.749, 0.186); force (0.0, -0.1, 0.1)

C#C[C@H]1C(=O)N[C@H]1COC:

Energy above the relaxed shape: 48.5 kcal/mol

C1: at (-0.557, 2.844, 1.311); force (17.9, -2.8, 33.4)
C2: at (-0.839, 2.066, 0.402); force (39.2, 76.2, 94.6)
C3: at (-1.100, 1.340, -0.733); force (-64.0, -21.7, -47.3)
C4: at (-0.135, 1.432, -1.895); force (35.0, 68.6, -74.6)
O5: at (0.269, 2.444, -2.538); force (-22.9, -89.1, 50.0)
N6: at (0.039, 0.031, -2.016); force (-127.1, 103.3, 64.6)
C7: at (-0.820, -0.133, -0.734); force (35.1, -99.9, 0.4)
C8: at (0.140, -0.693, 0.483); force (-164.2, 7.4, -39.0)
O9: at (0.554, -1.939, 0.147); force (-10.4, -9.2, -35.3)
C10: at (1.283, -2.447, 1.170); force (72.8, -52.4, 29.9)
H11: at (-0.165, 3.380, 2.284); force (-28.7, -31.3, -64.4)
H12: at (-2.182, 1.572, -0.972); force (26.3, -8.2, -10.1)
H13: at (0.829, -0.391, -2.259); force (89.7, -54.6, -27.3)
H14: at (-1.708, -0.876, -0.909); force (38.1, 34.5, 8.0)
H15: at (-0.642, -0.682, 1.325); force (35.6, -2.8, -9.9)
H16: at (0.823, 0.044, 0.561); force (67.2, 47.5, 19.3)
H17: at (1.736, -3.513, 0.909); force (-29.3, 49.5, 8.2)
H18: at (2.203, -1.789, 1.312); force (-23.5, -16.9, 9.2)
H19: at (0.672, -2.530, 2.098); force (13.4, 1.8, -9.6)

C=C([SiH3])/C=C\[SiH3]:

Energy above the relaxed shape: 59.5 kcal/mol

C1: at (-1.404, 0.836, -0.020); force (33.7, 4.3, -68.2)
C2: at (-0.574, -0.021, -0.738); force (-102.7, 173.1, -1.8)
Si3: at (-0.143, 0.429, -2.429); force (61.5, 121.0, 6.9)
C4: at (-0.130, -1.080, -0.133); force (140.1, -205.5, 110.7)
C5: at (0.652, -1.291, 1.119); force (-101.8, 110.9, -94.4)
Si6: at (0.941, 0.113, 2.304); force (-76.8, -2.1, -32.7)
H7: at (-1.779, 1.761, -0.447); force (0.1, -3.2, -0.1)
H8: at (-1.683, 0.609, 0.945); force (-14.0, -12.6, 45.5)
H9: at (1.497, 0.878, -2.495); force (-53.6, -15.6, 4.5)
H10: at (-0.253, -0.594, -3.258); force (-11.0, -71.5, -57.1)
H11: at (-0.900, 1.709, -2.996); force (13.3, -32.5, 17.8)
H12: at (-0.087, -1.976, -0.835); force (0.0, 14.2, 25.6)
H13: at (0.964, -2.219, 1.294); force (26.2, -86.7, 12.3)
H14: at (1.972, -0.285, 3.051); force (66.6, -16.3, 48.0)
H15: at (-0.225, 0.412, 3.235); force (11.8, -2.3, -11.1)
H16: at (1.176, 1.199, 1.409); force (6.7, 24.8, -5.8)

CC(=O)NC=C=CCO:

Energy above the relaxed shape: 14.2 kcal/mol

C1: at (2.234, 0.452, 2.030); force (0.0, -0.2, 0.3)
C2: at (1.098, 0.360, 1.044); force (0.3, 0.6, -0.3)
O3: at (0.081, -0.259, 1.305); force (-0.8, -0.5, 0.2)
N4: at (1.303, 1.006, -0.139); force (0.1, -0.2, 1.9)
C5: at (0.358, 1.067, -1.191); force (-1.8, -1.7, 0.1)
C6: at (-0.389, 0.050, -1.540); force (-32.5, -67.1, -31.7)
C7: at (-1.175, -1.036, -1.845); force (-13.5, 180.0, 160.9)
C8: at (-2.426, -1.184, -0.904); force (10.4, -15.2, -21.9)
O9: at (-2.571, -0.261, 0.138); force (10.1, -1.4, -9.9)
H10: at (3.041, 1.102, 1.699); force (0.1, 0.0, 0.0)
H11: at (1.838, 0.815, 2.976); force (0.1, -0.1, -0.2)
H12: at (2.627, -0.549, 2.196); force (-0.1, 0.2, -0.1)
H13: at (2.140, 1.552, -0.231); force (0.1, 0.2, -0.2)
H14: at (0.264, 2.030, -1.671); force (-0.9, 0.9, 0.3)
H15: at (-0.980, -1.679, -2.526); force (30.6, -96.9, -103.0)
H16: at (-2.369, -2.212, -0.526); force (-1.9, 0.6, 1.9)
H17: at (-3.322, -1.117, -1.522); force (-0.4, 0.4, 1.4)
H18: at (-1.726, -0.226, 0.613); force (0.1, 0.3, 0.4)